# Bond dissociation enthalpy by substituent, computed (isolated molecules, 298.15 K, ±0.02 eV)

| substituent | molecule | product | bond dissociation enthalpy (eV) |
| --- | --- | --- | --- |
| H | CC#Cc1cccc(C)c1 | CC#Cc1c[c]ccc1 + [CH3] | 4.477 |
| 4-chlorophenyl | CC#Cc1cccc(Cc2ccc(Cl)cc2)c1 | CC#Cc1c[c]ccc1 + [CH2]c1ccc(Cl)cc1 | 3.925 |
| isopropyl | CC#Cc1cccc(CC(C)C)c1 | CC#Cc1c[c]ccc1 + [CH2]C(C)C | 4.489 |
| 4-pyridyl | CC#Cc1cccc(Cc2ccncc2)c1 | CC#Cc1c[c]ccc1 + [CH2]c1ccncc1 | 3.972 |
| propynyl | CC#CCc1cccc(C#CC)c1 | [CH2]C#CC + CC#Cc1c[c]ccc1 | 3.911 |
| chloro | CC#Cc1cccc(CCl)c1 | CC#Cc1c[c]ccc1 + [CH2]Cl | 4.367 |
| carbamoyl | CC#Cc1cccc(CC(N)=O)c1 | CC#Cc1c[c]ccc1 + [CH2]C(N)=O | 4.344 |

| substituent | molecule | product | bond dissociation enthalpy (eV) |
| --- | --- | --- | --- |
| H | CC(C)CO | C[CH]C + [CH2]O | 3.687 |
| methylthio | CSC(C)(C)CO | CS[C](C)C + [CH2]O | 3.542 |
| tert-butyl | CC(C)(C)C(C)(C)CO | C[C](C)C(C)(C)C + [CH2]O | 3.505 |
| nitro | CC(C)(CO)[N+](=O)[O-] | C[C](C)[N+](=O)[O-] + [CH2]O | 3.568 |
| acetyl | CC(=O)C(C)(C)CO | C[C](C)C(C)=O + [CH2]O | 3.329 |
| methoxy | COC(C)(C)CO | CO[C](C)C + [CH2]O | 3.637 |
| acetoxy | CC(=O)OC(C)(C)CO | C[C](C)OC(C)=O + [CH2]O | 3.796 |
| methylsulfonyl | CC(C)(CO)S(C)(=O)=O | C[C](C)S(C)(=O)=O + [CH2]O | 3.722 |
| methoxycarbonyl | COC(=O)C(C)(C)CO | COC(=O)[C](C)C + [CH2]O | 3.437 |
| cyclopropyl | CC(C)(CO)C1CC1 | C[C](C)C1CC1 + [CH2]O | 3.588 |
| hydroxymethyl | CC(C)(CO)CO | C[C](C)CO + [CH2]O | 3.734 |
| fluoro | CC(C)(F)CO | C[C](C)F + [CH2]O | 3.822 |
| benzyl | CC(C)(CO)Cc1ccccc1 | C[C](C)Cc1ccccc1 + [CH2]O | 3.674 |
| vinyl | C=CC(C)(C)CO | C=C[C](C)C + [CH2]O | 3.083 |
| bromo | CC(C)(Br)CO | C[C](C)Br + [CH2]O | 3.762 |
| ethynyl | C#CC(C)(C)CO | C#C[C](C)C + [CH2]O | 3.247 |
| ethyl | CCC(C)(C)CO | CC[C](C)C + [CH2]O | 3.634 |
| cyano | CC(C)(C#N)CO | C[C](C)C#N + [CH2]O | 3.357 |
| acetamido | CC(=O)NC(C)(C)CO | C[C](C)NC(C)=O + [CH2]O | 3.666 |
| aminomethyl | CC(C)(CN)CO | C[C](C)CN + [CH2]O | 3.795 |
| mercapto | CC(C)(S)CO | C[C](C)S + [CH2]O | 3.572 |
| isopropyl | CC(C)C(C)(C)CO | C[C](C)C(C)C + [CH2]O | 3.583 |
| carbamoyl | CC(C)(CO)C(N)=O | C[C](C)C(N)=O + [CH2]O | 3.485 |
| formyl | CC(C)(C=O)CO | C[C](C)C=O + [CH2]O | 3.247 |
| phenyl | CC(C)(CO)c1ccccc1 | C[C](C)c1ccccc1 + [CH2]O | 3.210 |
| trifluoromethyl | CC(C)(CO)C(F)(F)F | C[C](C)C(F)(F)F + [CH2]O | 3.694 |
| carboxy | CC(C)(CO)C(=O)O | C[C](C)C(=O)O + [CH2]O | 3.413 |
| chloro | CC(C)(Cl)CO | C[C](C)Cl + [CH2]O | 3.723 |
| hydroxy | CC(C)(O)CO | C[C](C)O + [CH2]O | 3.663 |
| amino | CC(C)(N)CO | C[C](C)N + [CH2]O | 3.542 |
| methyl | CC(C)(C)CO | C[C](C)C + [CH2]O | 3.651 |
| dimethylamino | CN(C)C(C)(C)CO | C[C](C)N(C)C + [CH2]O | 3.472 |

| substituent | molecule | product | bond dissociation enthalpy (eV) |
| --- | --- | --- | --- |
| acetamido | CC(=O)NCC(N)CC(C)C | CC(=O)NC[CH]N + [CH2]C(C)C | 3.565 |
| chloro | CC(C)CC(N)CCl | [CH2]C(C)C + N[CH]CCl | 3.479 |
| vinyl | C=CCC(N)CC(C)C | C=CC[CH]N + [CH2]C(C)C | 3.517 |
| aminomethyl | CC(C)CC(N)CCN | [CH2]C(C)C + N[CH]CCN | 3.558 |
| carboxy | CC(C)CC(N)CC(=O)O | [CH2]C(C)C + N[CH]CC(=O)O | 3.584 |
| formyl | CC(C)CC(N)CC=O | [CH2]C(C)C + N[CH]CC=O | 3.536 |
| dimethylamino | CC(C)CC(N)CN(C)C | [CH2]C(C)C + CN(C)C[CH]N | 3.524 |
| H | CC(C)CC(C)N | [CH2]C(C)C + C[CH]N | 3.563 |
| isopropyl | CC(C)CC(N)CC(C)C | [CH2]C(C)C + CC(C)C[CH]N | 3.548 |
| methylthio | CSCC(N)CC(C)C | CSC[CH]N + [CH2]C(C)C | 3.510 |
| methoxycarbonyl | COC(=O)CC(N)CC(C)C | COC(=O)C[CH]N + [CH2]C(C)C | 3.555 |
| methyl | CCC(N)CC(C)C | CC[CH]N + [CH2]C(C)C | 3.571 |
| hydroxy | CC(C)CC(N)CO | [CH2]C(C)C + N[CH]CO | 3.636 |
| phenyl | CC(C)CC(N)Cc1ccccc1 | [CH2]C(C)C + N[CH]Cc1ccccc1 | 3.578 |
| carbamoyl | CC(C)CC(N)CC(N)=O | [CH2]C(C)C + N[CH]CC(N)=O | 3.593 |
| fluoro | CC(C)CC(N)CF | [CH2]C(C)C + N[CH]CF | 3.536 |
| amino | CC(C)CC(N)CN | [CH2]C(C)C + N[CH]CN | 3.509 |
| methylsulfonyl | CC(C)CC(N)CS(C)(=O)=O | [CH2]C(C)C + CS(=O)(=O)C[CH]N | 3.414 |
| trifluoromethyl | CC(C)CC(N)CC(F)(F)F | [CH2]C(C)C + N[CH]CC(F)(F)F | 3.519 |
| acetoxy | CC(=O)OCC(N)CC(C)C | CC(=O)OC[CH]N + [CH2]C(C)C | 3.477 |
| methoxy | COCC(N)CC(C)C | COC[CH]N + [CH2]C(C)C | 3.585 |
| acetyl | CC(=O)CC(N)CC(C)C | CC(=O)C[CH]N + [CH2]C(C)C | 3.571 |
| mercapto | CC(C)CC(N)CS | [CH2]C(C)C + N[CH]CS | 3.516 |
| bromo | CC(C)CC(N)CBr | [CH2]C(C)C + N[CH]CBr | 3.324 |
| benzyl | CC(C)CC(N)CCc1ccccc1 | [CH2]C(C)C + N[CH]CCc1ccccc1 | 3.548 |
| cyano | CC(C)CC(N)CC#N | [CH2]C(C)C + N#CC[CH]N | 3.600 |
| cyclopropyl | CC(C)CC(N)CC1CC1 | [CH2]C(C)C + N[CH]CC1CC1 | 3.569 |
| nitro | CC(C)CC(N)C[N+](=O)[O-] | [CH2]C(C)C + N[CH]C[N+](=O)[O-] | 3.460 |
| tert-butyl | CC(C)CC(N)CC(C)(C)C | [CH2]C(C)C + CC(C)(C)C[CH]N | 3.468 |
| ethyl | CCCC(N)CC(C)C | CCC[CH]N + [CH2]C(C)C | 3.568 |
| ethynyl | C#CCC(N)CC(C)C | C#CC[CH]N + [CH2]C(C)C | 3.605 |
| hydroxymethyl | CC(C)CC(N)CCO | [CH2]C(C)C + N[CH]CCO | 3.613 |